Reaction enthalpies from bond strengths, computed (gas phase, 298.15 K, bond dissociation enthalpies in kcal/mol, machine-learned potential, ±0.6 kcal/mol)

CP(C)C(O)C=Cc1ccc(N)cc1 + CCl (chloromethane) → C (methane) + CP(CCl)C(O)C=Cc1ccc(N)cc1; broken H-C in CP(C)C(O)C=Cc1ccc(N)cc1 97.9, C-Cl in CCl (chloromethane) 83.6; formed H-C in C (methane) 104.7, C-Cl in CP(CCl)C(O)C=Cc1ccc(N)cc1 79.5; ΔH 181.5 - 184.2 = -2.7 kcal/mol